# Calculated bond dissociation enthalpies (gas phase, 298.15 K, ±2 kJ/mol)

## COC(=O)C(O)[N+](=O)[O-]

| bond | radicals formed | bond dissociation enthalpy (kJ/mol) |
| --- | --- | --- |
| C-O | methyl radical ([CH3]) + [O]C(=O)C(O)[N+](=O)[O-] | 388.9 |
| C-O | methoxy radical (C[O]) + O=[C]C(O)[N+](=O)[O-] | 429.8 |
| C-C | CO[C]=O + O=[N+]([O-])[CH]O | 320.4 |
| C-O | COC(=O)[CH][N+](=O)[O-] + hydroxyl radical ([OH]) | 405.4 |
| C-H | [CH2]OC(=O)C(O)[N+](=O)[O-] + hydrogen atom ([H]) | 421.9 |
| C-H | COC(=O)[C](O)[N+](=O)[O-] + hydrogen atom ([H]) | 380.0 |
| O-H | COC(=O)C([O])[N+](=O)[O-] + hydrogen atom ([H]) | 464.7 |
| C-N | COC(=O)[CH]O + O=[N+][O-] | 182.1 |

## COC1CCN(OC)CC1

| bond | radicals formed | bond dissociation enthalpy (kJ/mol) |
| --- | --- | --- |
| C-O | methyl radical ([CH3]) + CON1CCC([O])CC1 | 350.8 |
| C-O | methoxy radical (C[O]) + CON1CC[CH]CC1 | 362.0 |
| N-O | COC1CC[N]CC1 + methoxy radical (C[O]) | 232.2 |
| C-O | COC1CCN([O])CC1 + methyl radical ([CH3]) | 225.7 |
| C-H | [CH2]OC1CCN(OC)CC1 + hydrogen atom ([H]) | 400.5 |
| C-H | CO[C]1CCN(OC)CC1 + hydrogen atom ([H]) | 398.4 |
| C-H | COC1[CH]CN(OC)CC1 + hydrogen atom ([H]) | 422.7 |
| C-H | COC1C[CH]N(OC)CC1 + hydrogen atom ([H]) | 396.8 |
| C-H | [CH2]ON1CCC(OC)CC1 + hydrogen atom ([H]) | 403.8 |